**Bond lengths and angles, computed (isolated molecules, atoms numbered as in the SMILES, hydrogens last)**

C=C[C@H](O/C=C\c1ccc(N)cc1)C(=O)O:

bond	length (Å)
C1=C2	1.329
C2-C3	1.502
C3-O4	1.399
O4-C5	1.367
C5=C6	1.337
C6-C7	1.460
C7:C8	1.400
C8:C9	1.386
C9:C10	1.395
C10-N11	1.398
C10:C12	1.396
C12:C13	1.387
C3-C14	1.526
C14=O15	1.196
C14-O16	1.349
C13:C7	1.401

angle	value (degrees)
C1-C2-C3	123.7
C2-C3-O4	109.9
C2-C3-C14	110.0
O4-C3-C14	110.7
C3-O4-C5	115.0
O4-C5-C6	123.2
C5-C6-C7	129.3
C6-C7-C8	118.5
C6-C7-C13	124.2
C8-C7-C13	117.3
C7-C8-C9	121.8
C8-C9-C10	120.3
C9-C10-N11	120.7
C9-C10-C12	118.4

CC(C)[C@H]1CC[C@H](CCl)C1=O:

bond	length (Å)
C1-C2	1.524
C2-C3	1.525
C2-C4	1.527
C4-C5	1.532
C5-C6	1.535
C6-C7	1.527
C7-C8	1.511
C8-Cl9	1.790
C7-C10	1.529
C10=O11	1.206
C10-C4	1.520

angle	value (degrees)
C1-C2-C3	110.8
C1-C2-C4	110.9
C3-C2-C4	112.5
C2-C4-C5	118.7
C2-C4-C10	113.5
C5-C4-C10	103.5
C4-C5-C6	103.9
C5-C6-C7	103.8
C6-C7-C8	118.2
C6-C7-C10	104.2
C8-C7-C10	112.3
C7-C8-Cl9	111.5
C7-C10-O11	124.5
C7-C10-C4	109.2

OCCCSSCF:

bond	length (Å)
O1-C2	1.423
C2-C3	1.516
C3-C4	1.518
C4-S5	1.817
S5-S6	2.037
S6-C7	1.791
C7-F8	1.382

angle	value (degrees)
O1-C2-C3	112.4
C2-C3-C4	113.4
C3-C4-S5	115.6
C4-S5-S6	103.7
S5-S6-C7	103.3
S6-C7-F8	113.5

NC(=O)CC(=O)[C@H](O)c1ccco1:

bond	length (Å)
N1-C2	1.353
C2=O3	1.215
C2-C4	1.524
C4-C5	1.504
C5=O6	1.215
C5-C7	1.530
C7-O8	1.395
C7-C9	1.496
C9:C10	1.355
C10:C11	1.433
C11:C12	1.354
C12:O13	1.363
O13:C9	1.361

angle	value (degrees)
N1-C2-O3	123.8
N1-C2-C4	116.4
O3-C2-C4	119.7
C2-C4-C5	118.2
C4-C5-O6	124.2
C4-C5-C7	117.3
O6-C5-C7	118.5
C5-C7-O8	109.9
C5-C7-C9	110.4
O8-C7-C9	110.1
C7-C9-C10	132.4
C7-C9-O13	116.8
C10-C9-O13	110.8
C9-C10-C11	105.9